## Enthalpies of isomers, calculated (gas phase, 298.15 K, ±0.3 kcal/mol)

### C14H22N2O4

isomer	enthalpy above the lowest of these (kcal/mol)
CO[C@]12CC[C@H](NC(=O)[C@H]3OC[C@@H]4NCC[C@H]43)[C@@H]1CO2	43.6
CO[C@]12CC[C@H](NC(=O)[C@H]3OC[C@H]4NCC[C@H]43)[C@H]1CO2	0.0

### C7H12O3Si

isomer	enthalpy above the lowest of these (kcal/mol)
C=CO[C@H](/C=C\[SiH3])CC(=O)O	0.9
C=CO[C@H](/C=C/[SiH3])CC(=O)O	0.0